## Calculated reaction enthalpies from bond strengths (gas phase, 298.15 K, bond dissociation enthalpies in kcal/mol, ±0.5 kcal/mol)

CC(=O)C1COCO1 + Br -> CBr + O=CC1COCO1
Broken: C-C in CC(=O)C1COCO1 86.3, Br-H in Br 87.2
Formed: C-Br in CBr 70.2, C-H in O=CC1COCO1 90.2
ΔH = 173.5 - 160.4 = 13.1 kcal/mol

Fc1nnn[nH]1 + N -> Nc1nnn[nH]1 + F
Broken: C-F in Fc1nnn[nH]1 128.8, N-H in N 107.2
Formed: C-N in Nc1nnn[nH]1 114.7, F-H in F 136.3
ΔH = 236.0 - 251.0 = -15.0 kcal/mol